Reaction enthalpies from bond strengths (computed, gas phase, 298.15 K, bond dissociation enthalpies in kJ/mol, machine-learned potential, ±3 kJ/mol)

CSCOc1cccc(NC(C)=O)c1 + hydrogen fluoride (F) → CC(=O)Nc1cccc(OCF)c1 + methanethiol (CS); broken C-S in CSCOc1cccc(NC(C)=O)c1 298.0, F-H in hydrogen fluoride (F) 570.3; formed C-F in CC(=O)Nc1cccc(OCF)c1 482.3, S-H in methanethiol (CS) 360.3; ΔH 868.3 - 842.6 = 25.7 kJ/mol